# Bonds broken and formed (computed, gas phase, 298.15 K, bond dissociation enthalpies in kcal/mol, ±0.6 kcal/mol)

Clc1ccnc(-c2ccccc2)n1 + ammonia, N → aniline, Nc1ccccc1 + Clc1ccncn1; broken C-C in Clc1ccnc(-c2ccccc2)n1 118.6, N-H in ammonia, N 107.2; formed C-N in aniline, Nc1ccccc1 103.9, C-H in Clc1ccncn1 109.5; ΔH 225.8 - 213.4 = 12.4 kcal/mol